Conformers, computed (isolated molecules, atoms numbered as in the SMILES, hydrogens last, machine-learned potential, ±0.004 eV):

[SiH3][C@@H]1CCC=C[C@@H]1CCl:

conformer: shape, ΔE (eV)
1: C6-C7-C8-Cl9 175°, 0.000
2: C6-C7-C8-Cl9 66°, 0.014
3: C6-C7-C8-Cl9 59°, 0.023
4: C6-C7-C8-Cl9 -63°, 0.059
5: C6-C7-C8-Cl9 -53°, 0.065

[SiH3][C@@H]1CCC=C[C@H]1CCl:

1: C6-C7-C8-Cl9 -171°, 0.000
2: C6-C7-C8-Cl9 64°, 0.009
3: C6-C7-C8-Cl9 -65°, 0.015
4: C6-C7-C8-Cl9 -59°, 0.040
5: C6-C7-C8-Cl9 66°, 0.092